Computed electron affinities of radicals (gas phase, 298.15 K, machine-learned potential, ±0.5 kcal/mol)

| radical | anion | electron affinity (kcal/mol) |
| --- | --- | --- |
| [NH]Cc1ccccc1Cl | [NH-]Cc1ccccc1Cl | 27.1 |
| COC(=O)[C](O)c1ccccc1 | COC(=O)[C-](O)c1ccccc1 | 36.7 |
| [NH]c1ccc(CO[SiH2]C(N)=O)cc1 | [NH-]c1ccc(CO[SiH2]C(N)=O)cc1 | 54.4 |
| COC(=O)C([O])c1ccccc1 | COC(=O)C([O-])c1ccccc1 | 62.6 |
| [NH]C(=O)[SiH2]OCc1ccc(N)cc1 | [NH-]C(=O)[SiH2]OCc1ccc(N)cc1 | 66.8 |
| NCC1CC1B([O])O | NCC1CC1B([O-])O | 72.8 |